Calculated electron affinities of radicals (isolated molecules, 298.15 K, ±0.4 kcal/mol)

radical: anion; electron affinity (kcal/mol)
CP(C)[CH]C(=O)Cl: CP(C)[CH-]C(=O)Cl; 62.9